# Calculated effects of one substituent (isolated molecules, 298.15 K, from a machine-learned potential, ±0.5 kcal/mol)

## Bond dissociation enthalpy

substituent,molecule,product,bond dissociation enthalpy (kcal/mol)
aminomethyl,NCC1CN(C=O)CCO1,NCC1CN(C=O)[CH]CO1 + [H],94.2
methyl,CC1CN(C=O)CCO1,CC1CN(C=O)[CH]CO1 + [H],94.3
cyclopropyl,O=CN1CCOC(C2CC2)C1,O=CN1[CH]COC(C2CC2)C1 + [H],94.5
amino,NC1CN(C=O)CCO1,NC1CN(C=O)[CH]CO1 + [H],94.6
carbamoyl,NC(=O)C1CN(C=O)CCO1,NC(=O)C1CN(C=O)[CH]CO1 + [H],94.6
vinyl,C=CC1CN(C=O)CCO1,C=CC1CN(C=O)[CH]CO1 + [H],94.8
mercapto,O=CN1CCOC(S)C1,O=CN1[CH]COC(S)C1 + [H],94.8
methoxycarbonyl,COC(=O)C1CN(C=O)CCO1,COC(=O)C1CN(C=O)[CH]CO1 + [H],95.4
methylthio,CSC1CN(C=O)CCO1,CSC1CN(C=O)[CH]CO1 + [H],95.4
hydroxy,O=CN1CCOC(O)C1,O=CN1[CH]COC(O)C1 + [H],95.5
acetoxy,CC(=O)OC1CN(C=O)CCO1,CC(=O)OC1CN(C=O)[CH]CO1 + [H],95.5
carboxy,O=CN1CCOC(C(=O)O)C1,O=CN1[CH]COC(C(=O)O)C1 + [H],96.3

substituent,molecule,product,bond dissociation enthalpy (kcal/mol)
methylthio,CSCOC(=O)C(O)CN,CSC[O] + NCC(O)[C]=O,97.2
methoxy,COCOC(=O)C(O)CN,COC[O] + NCC(O)[C]=O,97.8
aminomethyl,NCCOC(=O)C(O)CN,NCC[O] + NCC(O)[C]=O,101.0
tert-butyl,CC(C)(C)COC(=O)C(O)CN,CC(C)(C)C[O] + NCC(O)[C]=O,101.4
ethynyl,C#CCOC(=O)C(O)CN,C#CC[O] + NCC(O)[C]=O,101.6
isopropyl,CC(C)COC(=O)C(O)CN,CC(C)C[O] + NCC(O)[C]=O,101.6
dimethylamino,CN(C)COC(=O)C(O)CN,CN(C)C[O] + NCC(O)[C]=O,101.7
formyl,NCC(O)C(=O)OCC=O,NCC(O)[C]=O + [O]CC=O,102.0
methyl,CCOC(=O)C(O)CN,CC[O] + NCC(O)[C]=O,102.0
benzyl,NCC(O)C(=O)OCCc1ccccc1,NCC(O)[C]=O + [O]CCc1ccccc1,102.8
carboxy,NCC(O)C(=O)OCC(=O)O,NCC(O)[C]=O + [O]CC(=O)O,103.3
hydroxymethyl,NCC(O)C(=O)OCCO,NCC(O)[C]=O + [O]CCO,105.0

## Proton affinity

substituent,molecule,product,proton affinity (kcal/mol)
bromo,NC(O)CBr,[NH3+]C(O)CBr,210.8
H,CC(N)O,CC([NH3+])O,214.0
mercapto,NC(O)CS,[NH3+]C(O)CS,214.1
4-(trifluoromethyl)phenyl,NC(O)Cc1ccc(C(F)(F)F)cc1,[NH3+]C(O)Cc1ccc(C(F)(F)F)cc1,214.5
formyl,NC(O)CC=O,[NH3+]C(O)CC=O,216.0
ethyl,CCCC(N)O,CCCC([NH3+])O,216.4
carboxy,NC(O)CC(=O)O,[NH3+]C(O)CC(=O)O,217.2
4-methylphenyl,Cc1ccc(CC(N)O)cc1,Cc1ccc(CC([NH3+])O)cc1,220.0
allyl,C=CCCC(N)O,C=CCCC([NH3+])O,220.4
4-methoxyphenyl,COc1ccc(CC(N)O)cc1,COc1ccc(CC([NH3+])O)cc1,220.6
carbamoyl,NC(=O)CC(N)O,NC(=O)CC([NH3+])O,223.9
2-oxopropyl,CC(=O)CCC(N)O,CC(=O)CCC([NH3+])O,227.9